Electron affinities of radicals, calculated (isolated molecules, 298.15 K, machine-learned potential, ±2 kJ/mol)

radical	anion	electron affinity (kJ/mol)
[O]CCc1ccc(CF)cc1	[O-]CCc1ccc(CF)cc1	207.3
CCC1CCCC(Cc2ccccc2)[N]1	CCC1CCCC(Cc2ccccc2)[N-]1	110.1